# Tautomers (computed, isolated molecules, 298.15 K, machine-learned potential, ±0.5 kcal/mol)

| tautomer A | tautomer B | ΔH (A to B) (kcal/mol) | ΔG (A to B) (kcal/mol) |
| --- | --- | --- | --- |
| CCc1cc(C(N)=O)n[nH]1 | CCc1cc(C(N)=O)[nH]n1 | 0.8 | 0.3 |
| CCc1cc(C(N)=O)n[nH]1 | CCC1=CC(=C(N)O)N=N1 | 26.3 | 26.9 |
| CCc1cc(C(N)=O)n[nH]1 | CCC1=CC(C(N)=O)N=N1 | 27.9 | 28.2 |
| CCc1cc(C(N)=O)n[nH]1 | CCc1cc(C(=N)O)n[nH]1 | 12.5 | 13.3 |